**Bonds broken and formed (computed, gas phase, 298.15 K, bond dissociation enthalpies in kJ/mol, from a machine-learned potential, ±1.9 kJ/mol)**

CC(=O)OCC#N + hydrogen, [H][H] → acetic acid, CC(=O)O + acetonitrile, CC#N: ΔH -106.3 kJ/mol
  broken: O-C in CC(=O)OCC#N 318.7, H-H in hydrogen, [H][H] 435.4
  formed: O-H in acetic acid, CC(=O)O 457.3, C-H in acetonitrile, CC#N 403.1

CC1CC(C=NO)N1 + hydrogen bromide, Br → bromomethane, CBr + ON=CC1CCN1: ΔH 40.3 kJ/mol
  broken: C-C in CC1CC(C=NO)N1 364.4, Br-H in hydrogen bromide, Br 364.7
  formed: C-Br in bromomethane, CBr 293.5, C-H in ON=CC1CCN1 395.3

Cc1nc(CN)c[nH]1 + hydrogen peroxide, OO → water, O + NCc1c[nH]c(CO)n1: ΔH -253.1 kJ/mol
  broken: H-C in Cc1nc(CN)c[nH]1 375.6, O-O in hydrogen peroxide, OO 209.5
  formed: H-O in water, O 496.4, C-O in NCc1c[nH]c(CO)n1 341.8

CN(C)CC(O)CCO + water, O → hydrogen peroxide, OO + CN(C)CCCCO: ΔH 274.2 kJ/mol
  broken: O-C in CN(C)CC(O)CCO 395.5, O-H in water, O 496.4
  formed: O-O in hydrogen peroxide, OO 209.5, C-H in CN(C)CCCCO 408.2

Cn1cccn1 + hydrogen peroxide, OO → OCn1cccn1 + water, O: ΔH -275.0 kJ/mol
  broken: C-H in Cn1cccn1 394.0, O-O in hydrogen peroxide, OO 209.5
  formed: C-O in OCn1cccn1 382.1, H-O in water, O 496.4

FCCBr + chloromethane, CCl → bromoethane, CCBr + FCCl: ΔH -5.2 kJ/mol
  broken: C-C in FCCBr 377.8, C-Cl in chloromethane, CCl 349.7
  formed: C-C in bromoethane, CCBr 377.6, C-Cl in FCCl 355.1

C=CC(N)N=C=O + hydrogen bromide, Br → C=CBr + NCN=C=O: ΔH 37.2 kJ/mol
  broken: C-C in C=CC(N)N=C=O 383.5, Br-H in hydrogen bromide, Br 364.7
  formed: C-Br in C=CBr 333.9, C-H in NCN=C=O 377.1